Calculated geometry (isolated molecules, Å, at the energy minimum)

23
C10H12S
C 1.724 2.670 0.531
H -0.771 1.544 1.501
H 1.667 3.546 2.446
C 0.926 -0.723 -0.329
C 0.723 0.380 0.490
H 1.674 2.849 -0.537
C -1.437 -1.213 -0.363
H -1.681 -2.989 -2.749
H 1.953 1.197 2.045
C -0.587 0.681 0.875
H 1.513 4.710 1.018
S -2.864 -2.129 -0.830
H 0.064 -2.366 -1.394
C -1.651 -0.101 0.461
C -0.138 -1.518 -0.757
C 1.874 1.239 0.956
H -1.491 -4.052 -1.327
H 1.930 -0.976 -0.644
C 1.629 3.696 1.374
H -2.658 0.147 0.771
C -2.177 -3.414 -1.879
H -3.025 -4.008 -2.210
H 2.801 0.830 0.550

Structure: C=CCc1ccc(SC)cc1

26
C14H11Cl
H 2.219 2.793 -3.275
C 1.230 1.501 -1.867
H -0.872 -3.022 -1.127
C 2.613 2.910 0.089
C 1.047 1.160 -0.524
C 2.088 2.527 -2.237
Cl 3.846 4.507 -1.705
H 0.678 0.972 -2.632
C 0.136 0.064 -0.135
H -3.978 -4.046 2.163
C 2.775 3.225 -1.253
C -1.599 -2.033 0.630
C -3.368 -3.172 1.988
H -2.405 -4.021 0.347
H -3.511 -2.333 2.653
H 3.162 3.457 0.841
C 1.751 1.880 0.444
C 0.035 -1.097 -0.902
C -1.496 -0.868 1.398
H 0.645 -1.207 -1.788
H -2.086 -0.759 2.297
H -0.603 1.058 1.622
C -2.487 -3.147 0.984
C -0.817 -2.126 -0.523
H 1.644 1.619 1.488
C -0.647 0.159 1.022

Structure: C=Cc1ccc(-c2ccc(Cl)cc2)cc1

28
C14H13N
C 1.165 -2.973 -1.417
C -1.145 2.095 1.987
C -0.155 0.231 0.100
H 1.058 -0.476 1.726
C 0.361 -0.746 -0.880
H 2.201 -3.164 -4.510
C 1.023 -1.316 -3.146
C -1.501 3.097 4.254
H 2.325 -4.304 -3.308
N 1.767 -3.560 -3.693
H -2.321 3.840 2.487
H -1.953 3.864 4.863
C -1.586 2.102 0.662
H -2.329 2.829 0.358
C 0.684 -2.051 -0.500
C -1.106 1.185 -0.264
H 1.390 -3.983 -1.099
C 0.542 -0.400 -2.222
C -0.187 1.141 2.350
C -1.693 3.075 2.931
H -0.902 2.354 4.761
H -1.491 1.198 -1.275
H 0.534 -2.360 0.526
C 1.342 -2.618 -2.755
H 1.157 -1.020 -4.178
H 0.199 1.123 3.359
H 0.325 0.609 -2.546
C 0.297 0.231 1.426

Structure: C=Cc1ccc(-c2ccc(N)cc2)cc1

21
C10H10O
H 2.051 -1.387 -0.008
H 0.892 0.834 3.918
C 1.166 -0.771 0.081
H 2.574 -1.119 2.258
H -0.550 1.066 2.351
C -1.099 0.810 0.309
O -2.684 1.174 -1.952
C 1.763 -0.425 2.449
C -1.369 -0.163 -3.407
H -1.327 -1.248 -3.312
C 1.669 0.128 3.662
C 0.866 -0.186 1.313
H -1.987 1.421 0.377
C -0.286 0.608 1.408
H 2.384 -0.115 4.433
H -0.396 0.175 -3.761
C -1.700 0.472 -2.080
C -0.791 0.222 -0.923
H -2.135 0.112 -4.124
C 0.350 -0.571 -1.026
H 0.610 -1.037 -1.965

Structure: C=Cc1ccc(C(C)=O)cc1

25
C11H14
C 1.334 -1.194 0.978
H -0.909 2.791 -1.232
C -0.841 0.236 0.056
C 0.114 -1.328 1.640
H -1.941 -0.684 1.634
C 0.148 2.715 -1.490
C -0.299 0.747 -2.987
C 0.384 0.374 -0.605
H -1.951 -1.833 3.467
C -1.029 -2.380 3.607
H -1.361 0.740 -2.738
H -0.009 -0.270 -3.247
H 0.727 3.097 -0.650
C 0.026 -2.221 2.802
H 1.579 1.253 -2.102
C 1.467 -0.356 -0.125
C 0.525 1.271 -1.812
H -1.706 0.785 -0.296
H 2.192 -1.752 1.333
H 0.326 3.357 -2.353
C -0.976 -0.597 1.154
H 0.924 -2.793 3.009
H -0.988 -3.068 4.438
H -0.163 1.381 -3.863
H 2.427 -0.269 -0.618

Structure: C=Cc1ccc(C(C)C)cc1

18
C9H8O
H 2.724 1.722 -2.158
O 1.191 2.842 -2.823
H -1.002 2.095 -1.668
C 0.749 -0.653 0.418
C -1.252 0.530 -0.208
C 1.646 1.960 -2.131
H -1.723 -2.781 2.903
C -0.631 -0.468 0.555
C -0.526 1.324 -1.079
H -2.320 0.676 -0.108
H 0.014 -2.527 2.345
H 1.254 -1.417 0.991
C 0.849 1.130 -1.206
C 1.479 0.139 -0.454
H 2.547 -0.009 -0.558
C -1.027 -2.244 2.277
H -2.515 -1.044 1.445
C -1.456 -1.277 1.460

Structure: C=Cc1ccc(C=O)cc1